Calculated conformers (isolated molecules, atoms numbered as in the SMILES, hydrogens last, ±0.004 eV):

**CC(C)[C@@H]1CC(=O)N(Cc2ccccc2)C1**

conformer: shape, relative energy (eV)
- 1: C1-C2-C4-C5 176°; C6-N8-C9-C10 -92°; N8-C9-C10-C11 -104°, 0.000
- 2: C1-C2-C4-C5 -60°; C6-N8-C9-C10 112°; N8-C9-C10-C11 -63°, 0.014
- 3: C1-C2-C4-C5 -69°; C6-N8-C9-C10 97°; N8-C9-C10-C11 -70°, 0.048
- 4: C1-C2-C4-C5 61°; C6-N8-C9-C10 99°; N8-C9-C10-C11 105°, 0.048

**CC(C)[C@@H]1CC(=O)N(Cl)C1**

- 1: C1-C2-C4-C5 -61°, 0.000
- 2: C1-C2-C4-C5 -173°, 0.055
- 3: C1-C2-C4-C5 60°, 0.068
- 4: C1-C2-C4-C5 -65°, 0.088